**Enthalpies of isomers, calculated (isolated molecules, 298.15 K, ±0.2 kcal/mol)**

**C9H13F3O2**

| isomer | ΔH relative to the lowest isomer listed (kcal/mol) |
| --- | --- |
| COC(=O)[C@@H]1CC[C@H](C(F)(F)F)CC1 | 3.3 |
| COC(=O)[C@@H]1CC[C@@H](C(F)(F)F)CC1 | 0.0 |

**C7H9FO3**

| isomer | ΔH relative to the lowest isomer listed (kcal/mol) |
| --- | --- |
| CC(=O)O[C@H](C=O)/C=C/CF | 0.0 |
| CC(=O)O[C@H](C=O)/C=C\CF | 1.6 |

**C12H19N3O3**

| isomer | ΔH relative to the lowest isomer listed (kcal/mol) |
| --- | --- |
| O=[N+]([O-])[C@H]1CCCCCC[C@@H]1COc1cc[nH]n1 | 0.0 |
| O=[N+]([O-])[C@H]1CCCCCC[C@H]1COc1cc[nH]n1 | 0.9 |